Vibrations (computed, isolated molecules, harmonic):

**O=C(O)[C@H](Nc1ccc(F)cc1)c1ccncc1, C13H11FN2O2**

Harmonic vibrations (cm^-1): 28, 35, 50, 56, 72, 112, 140, 204, 246, 260, 289, 358, 384, 390, 412, 425, 493, 500, 514, 531, 559, 606, 634, 646, 668, 683, 714, 728, 758, 796, 813, 820, 838, 871, 882, 892, 937, 958, 969, 987, 1006, 1009, 1029, 1087, 1102, 1119, 1156, 1178, 1183, 1228, 1241, 1248, 1262, 1275, 1301, 1322, 1332, 1344, 1376, 1398, 1439, 1446, 1521, 1529, 1560, 1616, 1643, 1648, 1670, 1817, 2973, 3174, 3177, 3180, 3192, 3198, 3208, 3215, 3217, 3583, 3770
Zero-point energy: 581.6 kJ/mol
Entropy at 298.15 K (vibrations below 60 cm^-1 counted as 60): 520.1 J/(mol K)
Rotational constants (GHz): 0.638, 0.254, 0.204

**O=C(O)[C@H](Nc1ccc([N+](=O)[O-])cc1)C1CC1, C11H12N2O4**

Harmonic vibrations (cm^-1): 34, 47, 64, 72, 80, 91, 123, 160, 207, 225, 268, 314, 334, 371, 426, 434, 462, 510, 530, 540, 585, 629, 637, 658, 690, 703, 726, 767, 790, 819, 828, 842, 848, 855, 878, 922, 976, 986, 1002, 1005, 1025, 1060, 1085, 1094, 1132, 1137, 1142, 1166, 1203, 1205, 1214, 1240, 1281, 1309, 1339, 1344, 1369, 1383, 1397, 1409, 1451, 1465, 1512, 1527, 1556, 1579, 1651, 1654, 1814, 3022, 3147, 3154, 3184, 3184, 3207, 3232, 3234, 3237, 3251, 3574, 3769
Zero-point energy: 594.4 kJ/mol
Entropy at 298.15 K (vibrations below 60 cm^-1 counted as 60): 522.8 J/(mol K)
Rotational constants (GHz): 1.131, 0.207, 0.194

**O=C(O)[C@H](Nc1ccccc1)C1CCC1, C12H15NO2**

Harmonic vibrations (cm^-1): 39, 60, 65, 77, 104, 130, 166, 216, 233, 288, 339, 361, 418, 468, 515, 524, 565, 594, 625, 639, 660, 678, 706, 742, 763, 780, 816, 835, 858, 891, 912, 937, 944, 970, 977, 978, 993, 1012, 1045, 1052, 1072, 1108, 1147, 1161, 1171, 1201, 1203, 1218, 1255, 1263, 1267, 1273, 1281, 1289, 1309, 1333, 1352, 1363, 1381, 1401, 1474, 1477, 1489, 1515, 1532, 1549, 1638, 1657, 1811, 3022, 3061, 3066, 3071, 3077, 3118, 3125, 3138, 3169, 3182, 3191, 3202, 3211, 3567, 3770
Zero-point energy: 664.7 kJ/mol
Entropy at 298.15 K (vibrations below 60 cm^-1 counted as 60): 488.1 J/(mol K)
Rotational constants (GHz): 0.935, 0.391, 0.321

**O=C(O)[C@H](Nc1ccccc1)c1ccc(Cl)cc1, C14H12ClNO2**

Harmonic vibrations (cm^-1): 26, 36, 48, 56, 67, 104, 145, 164, 228, 260, 274, 333, 341, 366, 415, 415, 440, 495, 519, 528, 554, 587, 618, 634, 645, 660, 678, 704, 721, 760, 763, 830, 833, 846, 858, 878, 892, 957, 975, 978, 991, 993, 1012, 1034, 1050, 1105, 1118, 1120, 1156, 1172, 1180, 1192, 1203, 1231, 1263, 1298, 1306, 1319, 1344, 1360, 1365, 1399, 1437, 1470, 1525, 1529, 1547, 1625, 1637, 1644, 1658, 1814, 2974, 3170, 3182, 3183, 3192, 3199, 3201, 3212, 3214, 3215, 3587, 3772
Zero-point energy: 609.1 kJ/mol
Entropy at 298.15 K (vibrations below 60 cm^-1 counted as 60): 531.1 J/(mol K)
Rotational constants (GHz): 0.506, 0.232, 0.177